# Computed bond dissociation enthalpies of c1cncc(-c2ccncc2)c1 (3-(4-pyridyl)pyridine) (gas phase, 298.15 K, ±2 kJ/mol)

bond,radicals formed,bond dissociation enthalpy (kJ/mol)
C-C,[c]1cccnc1 + [c]1ccncc1,492
C-H,[c]1cncc(-c2ccncc2)c1 + [H] (hydrogen atom),474
C-H,[c]1cnccc1-c1cccnc1 + [H] (hydrogen atom),473
C-H,[c]1ccncc1-c1ccncc1 + [H] (hydrogen atom),469
C-H,[c]1ccc(-c2ccncc2)cn1 + [H] (hydrogen atom),451
C-H,[c]1cc(-c2cccnc2)ccn1 + [H] (hydrogen atom),450
C-H,[c]1ncccc1-c1ccncc1 + [H] (hydrogen atom),446